Calculated geometry and vibrations (isolated molecules, Å, at the energy minimum)

**C=C(C)[C@@](N)(C#N)CCc1ccccc1, C13H16N2**

Vibrational wavenumbers, cm⁻¹: 38, 50, 57, 64, 136, 147, 164, 186, 210, 231, 286, 311, 356, 371, 395, 412, 444, 454, 501, 532, 562, 578, 611, 628, 672, 714, 745, 763, 780, 859, 866, 911, 926, 927, 940, 954, 988, 992, 1008, 1016, 1020, 1047, 1055, 1077, 1081, 1120, 1158, 1173, 1201, 1219, 1236, 1272, 1293, 1328, 1340, 1361, 1386, 1392, 1412, 1458, 1474, 1488, 1490, 1497, 1510, 1534, 1631, 1653, 1658, 1700, 2272, 3042, 3044, 3050, 3092, 3108, 3113, 3140, 3151, 3168, 3178, 3188, 3197, 3208, 3241, 3495, 3584
Zero-point energy: 164.9 kcal/mol
Entropy at 298.15 K (vibrations below 60 cm^-1 counted as 60): 506.4 J/(mol K)
Rotational constants (GHz): 1.176, 0.382, 0.344

31
C=C(C)[C@@](N)(C#N)CCc1ccccc1
H -2.8609 -2.0735 1.9458
H -2.0447 1.9344 2.1712
H -0.6487 1.2760 3.0108
C -1.8685 -0.2057 2.0585
H 1.2585 2.3594 -1.3224
H 0.6448 -1.7924 -2.1470
C 1.3138 -0.9543 -2.0008
H -0.9988 1.3770 -2.1887
C 3.0327 1.1908 -1.6039
C -0.9731 -0.4034 0.8405
N 0.4149 -0.3929 1.3057
N -1.5128 -2.6812 -0.3811
C -1.2013 0.7447 -0.1680
H 3.0878 -2.1261 -2.2832
H 1.0559 -0.4866 0.5276
C -2.7348 -1.1345 2.4655
H -1.2247 -0.3526 -2.0243
H -2.2716 1.0943 3.7039
C -0.7054 0.5065 -1.5990
C 3.5543 -0.0722 -1.8703
H -2.2742 0.9403 -0.2083
C 2.6918 -1.1430 -2.0713
H -0.7164 1.6254 0.2534
C 0.7816 0.3050 -1.7246
H 3.6971 2.0300 -1.4530
C -1.6975 1.0991 2.7805
H 0.5693 -1.1762 1.9285
C 1.6581 1.3751 -1.5324
H 4.6237 -0.2172 -1.9247
C -1.3060 -1.6845 0.1696
H -3.3449 -0.9617 3.3412

**C=C(C)[C@@](N)(C#N)CO, C6H10N2O**

Vibrational wavenumbers, cm⁻¹: 35, 119, 138, 152, 176, 237, 298, 339, 365, 398, 436, 452, 493, 515, 582, 587, 693, 749, 879, 931, 942, 972, 1020, 1043, 1070, 1086, 1116, 1169, 1240, 1286, 1342, 1385, 1422, 1437, 1453, 1492, 1503, 1522, 1657, 1704, 2274, 3003, 3040, 3104, 3122, 3140, 3162, 3254, 3501, 3587, 3774
Zero-point energy: 99.2 kcal/mol
Entropy at 298.15 K (vibrations below 60 cm^-1 counted as 60): 405.4 J/(mol K)
Rotational constants (GHz): 1.795, 1.541, 1.240

19
C=C(C)[C@@](N)(C#N)CO
H -1.9485 -0.8454 -0.0506
H 1.1152 1.8281 -0.9625
H -1.4107 1.7095 0.9418
H 1.5698 1.5086 1.1389
H -2.2331 0.5991 -1.0268
H 0.8172 -2.3519 -0.2162
C 0.7226 -0.3251 0.5036
O -1.8966 0.8791 1.0004
N 0.1287 1.6894 -0.7849
N 0.1286 -1.0786 -2.8293
C -0.1582 0.2737 -0.5807
C 1.5170 0.4374 1.2544
H 2.1198 -0.0114 2.0309
H 1.3152 -2.1351 1.4660
C 0.0163 -0.5024 -1.8319
C -1.6505 0.1907 -0.1930
C 0.6117 -1.8070 0.7053
H -0.3917 -2.0821 1.0330
H -0.3728 2.0236 -1.5986

**C=C(C)[C@@](N)(C#N)COC(F)(F)F, C7H9F3N2O**

Vibrational wavenumbers, cm⁻¹: 16, 32, 49, 97, 133, 148, 164, 180, 229, 252, 299, 330, 380, 432, 440, 453, 460, 518, 572, 603, 626, 629, 672, 736, 760, 876, 908, 924, 951, 965, 1017, 1027, 1073, 1102, 1155, 1199, 1201, 1262, 1287, 1313, 1318, 1347, 1420, 1435, 1457, 1487, 1498, 1511, 1660, 1700, 2281, 3051, 3081, 3117, 3141, 3151, 3156, 3247, 3505, 3593
Zero-point energy: 102.4 kcal/mol
Entropy at 298.15 K (vibrations below 60 cm^-1 counted as 60): 483.7 J/(mol K)
Rotational constants (GHz): 1.314, 0.469, 0.419

22
C=C(C)[C@@](N)(C#N)COC(F)(F)F
F 0.9948 0.3402 -3.4552
N 0.3937 -1.7073 0.3043
H 1.0246 0.5341 -0.9774
C -0.0428 0.3431 -0.8978
C 1.6765 0.4081 1.7592
C -0.3220 -0.4411 0.3823
H -1.7208 0.9947 2.2444
C -0.6483 1.0366 2.3683
C 0.1877 0.3768 1.5656
O -0.4617 -0.4846 -1.9903
N -2.9254 -0.8381 0.5629
C -0.2875 0.0523 -3.2070
H 2.1996 0.7331 0.8604
H -0.2618 1.6336 3.1819
F -0.7027 -0.8168 -4.1061
H 0.1931 -2.2681 1.1224
H 2.0599 -0.5813 2.0004
H 1.9265 1.0911 2.5673
F -0.9721 1.1882 -3.3629
H -0.6056 1.2744 -0.8985
C -1.7882 -0.6431 0.4830
H 0.0823 -2.2259 -0.5072

**C=C(C)[C@@](N)(C#N)CS, C6H10N2S**

Vibrational wavenumbers, cm⁻¹: 63, 102, 136, 145, 181, 204, 263, 274, 330, 337, 401, 428, 454, 504, 581, 601, 686, 722, 769, 811, 890, 928, 951, 962, 994, 1026, 1076, 1108, 1170, 1261, 1281, 1300, 1347, 1419, 1444, 1455, 1491, 1499, 1646, 1700, 2271, 2696, 3039, 3084, 3102, 3138, 3149, 3158, 3256, 3494, 3585
Zero-point energy: 95.7 kcal/mol
Entropy at 298.15 K (vibrations below 60 cm^-1 counted as 60): 419.2 J/(mol K)
Rotational constants (GHz): 1.912, 1.014, 0.876

19
C=C(C)[C@@](N)(C#N)CS
C -1.0268 0.0323 1.8139
H 2.3401 -0.4806 -0.2993
H -1.6937 0.3369 -0.9741
N 1.6586 -0.0304 -0.8963
H -0.4053 1.4393 -1.4816
C 0.9875 1.4203 1.3642
H 0.8362 1.9293 2.3057
C -0.0065 -1.6687 -0.2254
H 1.7184 -0.4488 -1.8173
H -1.1444 -1.5105 -2.6965
S -0.6309 -0.3193 -3.0281
H -0.9215 -1.0046 2.1333
C 0.3207 -0.2247 -0.3708
C -0.6817 0.3932 -1.3656
N -0.2459 -2.7983 -0.1465
C 0.1449 0.4609 0.9805
H -1.9632 0.0988 1.2580
H -1.1109 0.6614 2.6963
H 1.8244 1.7135 0.7497

**C=C(C)[C@@](N)(C#N)C[S@](C)=O, C7H12N2OS**

Vibrational wavenumbers, cm⁻¹: 50, 54, 120, 132, 161, 183, 200, 207, 229, 263, 295, 341, 361, 404, 420, 444, 468, 523, 572, 606, 678, 700, 727, 762, 845, 908, 946, 948, 956, 973, 1000, 1015, 1074, 1082, 1094, 1169, 1232, 1284, 1300, 1341, 1360, 1412, 1443, 1458, 1458, 1479, 1490, 1511, 1660, 1697, 2275, 3042, 3051, 3069, 3112, 3139, 3144, 3152, 3154, 3179, 3245, 3466, 3571
Zero-point energy: 116.7 kcal/mol
Entropy at 298.15 K (vibrations below 60 cm^-1 counted as 60): 463.3 J/(mol K)
Rotational constants (GHz): 1.528, 0.705, 0.618

23
C=C(C)[C@@](N)(C#N)C[S@](C)=O
S -0.7879 -0.3893 2.4073
C 0.2259 0.4663 -0.1440
H 1.1767 2.2643 -0.1493
C -1.1109 1.0011 -0.4988
H -0.4140 -1.5634 0.3544
C 2.2848 -0.6370 -1.2101
H 2.8958 -0.0059 -0.5682
H -3.0831 -0.5539 2.7760
H -2.7733 -0.0612 1.0896
H 2.7813 -0.7603 -2.1692
C -2.4734 -0.7276 1.8925
H 0.9051 -0.2686 -3.4922
H -0.6074 0.5110 -2.7716
O -0.7071 1.0716 2.6773
C 0.9236 -0.0335 -1.4106
H 0.6225 1.8035 1.3330
N -2.1391 1.4431 -0.7923
H 1.0856 -1.0085 1.1280
H 2.2183 -1.6197 -0.7410
C 0.3707 0.0787 -2.6191
N 1.0698 1.4793 0.4808
H -2.5444 -1.7730 1.5962
C 0.0804 -0.7169 0.8315

**C=C(C)[C@@](N)(C#N)Cc1ccc(N)cc1, C12H15N3**

Vibrational wavenumbers, cm⁻¹: 21, 40, 61, 75, 137, 150, 168, 189, 198, 275, 281, 300, 336, 353, 378, 407, 420, 432, 454, 488, 518, 548, 578, 608, 623, 652, 702, 731, 752, 797, 832, 840, 856, 889, 900, 940, 943, 960, 976, 996, 1011, 1034, 1068, 1077, 1105, 1146, 1162, 1202, 1240, 1246, 1285, 1308, 1320, 1348, 1362, 1368, 1419, 1456, 1472, 1480, 1486, 1501, 1560, 1632, 1654, 1658, 1675, 1698, 2273, 3049, 3063, 3114, 3123, 3138, 3153, 3168, 3173, 3184, 3192, 3243, 3489, 3570, 3577, 3674
Zero-point energy: 157.2 kcal/mol
Entropy at 298.15 K (vibrations below 60 cm^-1 counted as 60): 510.0 J/(mol K)
Rotational constants (GHz): 1.399, 0.331, 0.294

30
C=C(C)[C@@](N)(C#N)Cc1ccc(N)cc1
C 3.1081 2.4413 -0.0062
H -0.2174 1.2745 -1.3302
C -1.6004 -0.8895 -0.7434
H -0.9601 0.5421 2.2460
H 2.7221 0.8559 -2.7253
H -2.5309 -1.1930 2.9789
C -1.3857 -0.1303 1.5130
C -1.0288 -0.0028 0.1695
C -0.0408 1.0360 -0.2828
H -2.9175 -2.5526 -1.0621
H -1.3450 -0.8084 -1.7924
H 3.7202 3.2070 -0.4615
N 1.9709 0.2399 2.3970
C 2.3371 1.7626 -2.2628
H 0.9737 -1.3650 -0.5280
H -4.1574 -2.8350 2.3048
C -2.2738 -1.1103 1.9308
C -2.4901 -1.8743 -0.3349
H -0.1513 1.9531 0.2961
C 1.4386 0.5844 -0.1663
H -4.3210 -3.3549 0.7348
H 2.9475 2.6069 -2.5746
H 1.3288 1.9065 -2.6496
C 2.3503 1.6484 -0.7656
H 2.5499 -1.0137 -0.7790
H 3.1419 2.3492 1.0699
C 1.7450 0.4078 1.2745
N -3.6830 -3.0223 1.4378
N 1.6064 -0.6662 -0.8995
C -2.8376 -1.9972 1.0112